**Geometry and vibrations of OC=C=CCCl, C4H5ClO, calculated (isolated molecules, Å, at the energy minimum)**

11
OC=C=CCCl
H 0.715 2.333 -1.124
H 2.281 1.164 0.913
O 1.419 2.382 -0.471
H 0.228 -1.637 -1.033
Cl -2.704 -1.112 -0.682
H -1.492 -0.337 1.184
H -1.332 -2.092 0.938
C 0.738 0.136 -0.063
C 1.499 1.177 0.170
C -1.316 -1.119 0.454
C -0.038 -0.896 -0.287

Frequencies (harmonic, cm-1): 50, 133, 187, 222, 361, 430, 498, 620, 725, 815, 881, 918, 1003, 1090, 1187, 1197, 1273, 1293, 1374, 1483, 1494, 2028, 3095, 3142, 3168, 3213, 3819
Zero-point energy: 51.0 kcal/mol
Entropy at 298.15 K (vibrations below 60 cm^-1 counted as 60): 349.8 J/(mol K)
Rotational constants (GHz): 8.178, 1.059, 0.980